Reaction energies (computed, gas phase, 298.15 K, ±3 kJ/mol):

reaction	type	reaction enthalpy (kJ/mol)	Gibbs energy of reaction (kJ/mol)	log10 K
OCC1CCCC(c2ccccc2)N1 + nitric acid, O[N+](=O)[O-] = O=[N+]([O-])c1ccccc1C1CCCC(CO)N1 + water, O	nitration of the aromatic ring with nitric acid	-116	-109	19.0
C=CCOC=CCCl + hydrogen, [H][H] = CCCOC=CCCl	hydrogenation of the C=C bond	-134	-98	17.1
CON1CCN(C(C)=O)CC1 + chlorine, ClCl = CON1CCN(C(=O)CCl)CC1 + hydrogen chloride, Cl	chlorination of a saturated carbon	-105	-101	17.8
CC(C)c1cnc(C(C)(C)C)nc1 + chlorine, ClCl = CC(C)c1cnc(C(C)(C)C)nc1Cl + hydrogen chloride, Cl	chlorination of the aromatic ring	-134	-129	22.6
CC(=O)Oc1cccc(CCC2CC2)c1 + chlorine, ClCl = CC(=O)Oc1cc(CCC2CC2)ccc1Cl + hydrogen chloride, Cl	chlorination of the aromatic ring	-118	-115	20.1
O=[N+]([O-])Oc1ccc(C(F)(F)F)cc1 + water, O = Oc1ccc(C(F)(F)F)cc1 + nitric acid, O[N+](=O)[O-]	hydrolysis of the nitrate	-9	-13	2.2
CN(C)CCC(Cl)C(=O)O + chlorine, ClCl = CN(C)CCC(Cl)(Cl)C(=O)O + hydrogen chloride, Cl	chlorination of a saturated carbon	-100	-96	16.8
OCc1ccc2cccc(Cl)c2c1 + methane, C = methanol, CO + Cc1ccc2cccc(Cl)c2c1	exchange of groups with methane	19	10	-1.8
CC(=O)ONC(=O)NCC#N + water, O = CC(=O)ON + N#CCNC(=O)O	hydrolysis of the C(=O)-N bond	-3	-10	1.8
CCCN(C)C(C)=O + methane, C = CC(=O)N(C)C + propane, CCC	exchange of groups with methane	20	9	-1.6
N#CC(F)CC(F)F + methane, C = CC(F)C#N + CC(F)F	exchange of groups with methane	-3	-11	2.0
CC(C)c1ncc(N)cn1 + methane, C = ethane, CC + CCc1ncc(N)cn1	exchange of groups with methane	18	13	-2.2